**Reaction enthalpies from bond strengths, calculated (isolated molecules, 298.15 K, bond dissociation enthalpies in kJ/mol, ±2 kJ/mol)**

COC(=O)C1CCCC(Cl)O1 + chloromethane, CCl -> methyl acetate, COC(C)=O + ClC1CCCC(Cl)O1: ΔH -20.8 kJ/mol
  broken: C-C in COC(=O)C1CCCC(Cl)O1 371.6, C-Cl in chloromethane, CCl 349.7
  formed: C-C in methyl acetate, COC(C)=O 395.3, C-Cl in ClC1CCCC(Cl)O1 346.8

COC(=O)COP(=O)(O)O + chlorine, ClCl -> COC(=O)Cl + O=P(O)(O)OCCl: ΔH -69.3 kJ/mol
  broken: C-C in COC(=O)COP(=O)(O)O 399.4, Cl-Cl in chlorine, ClCl 242.0
  formed: C-Cl in COC(=O)Cl 359.7, C-Cl in O=P(O)(O)OCCl 351.0

CS(=O)(=O)C=CCCc1ccccc1 + hydrogen peroxide, OO -> CS(=O)(=O)C=C(O)CCc1ccccc1 + water, O: ΔH -323.7 kJ/mol
  broken: C-H in CS(=O)(=O)C=CCCc1ccccc1 442.9, O-O in hydrogen peroxide, OO 209.5
  formed: C-O in CS(=O)(=O)C=C(O)CCc1ccccc1 479.7, H-O in water, O 496.4

CC(=O)Nc1cccc2ccc(C3CC3)cc12 + methane, C -> Cc1cccc2ccc(C3CC3)cc12 + acetamide, CC(N)=O: ΔH -8.1 kJ/mol
  broken: C-N in CC(=O)Nc1cccc2ccc(C3CC3)cc12 454.2, C-H in methane, C 438.0
  formed: C-C in Cc1cccc2ccc(C3CC3)cc12 433.4, N-H in acetamide, CC(N)=O 466.9

CC#CCC(Br)CC + hydrogen, [H][H] -> CC#CCCCC + hydrogen bromide, Br: ΔH -43.7 kJ/mol
  broken: C-Br in CC#CCC(Br)CC 304.9, H-H in hydrogen, [H][H] 435.4
  formed: C-H in CC#CCCCC 419.3, Br-H in hydrogen bromide, Br 364.7